# Conformers (computed, isolated molecules, atoms numbered as in the SMILES, hydrogens last, ±0.1 kcal/mol)

## CCOc1ccc(S(=O)(=O)NCN)nn1

conformer	shape	relative energy (kcal/mol)
1	C1-C2-O3-C4 -179°; C2-O3-C4-C5 180°; C6-C7-S8-O9 96°; C7-S8-N11-C12 67°; S8-N11-C12-N13 85°	0.00
2	C1-C2-O3-C4 179°; C2-O3-C4-C5 179°; C6-C7-S8-O9 108°; C7-S8-N11-C12 -75°; S8-N11-C12-N13 105°; hydrogen bond N13-H···N14 2.28 Å	0.23
3	C1-C2-O3-C4 -80°; C2-O3-C4-C5 178°; C6-C7-S8-O9 37°; C7-S8-N11-C12 -69°; S8-N11-C12-N13 -86°	0.42
4	C1-C2-O3-C4 178°; C2-O3-C4-C5 -180°; C6-C7-S8-O9 92°; C7-S8-N11-C12 64°; S8-N11-C12-N13 154°	0.97
5	C1-C2-O3-C4 -82°; C2-O3-C4-C5 180°; C6-C7-S8-O9 91°; C7-S8-N11-C12 64°; S8-N11-C12-N13 151°	1.41

## CC(C)(C)[C@]1(O)C[C@H](F)C[C@H](O)[C@H]2CNC[C@@H]21

conformer	shape	relative energy (kcal/mol)
1	C1-C2-C5-O6 -173°; C2-C5-O6-H27 -55°; C10-C11-O12-H34 54°	0.00
2	C1-C2-C5-O6 67°; C2-C5-O6-H27 -56°; C10-C11-O12-H34 172°	0.23
3	C1-C2-C5-O6 -173°; C2-C5-O6-H27 -55°; C10-C11-O12-H34 -57°	0.37
4	C1-C2-C5-O6 -46°; C2-C5-O6-H27 70°; C10-C11-O12-H34 162°	0.57
5	C1-C2-C5-O6 -43°; C2-C5-O6-H27 -174°; C10-C11-O12-H34 -53°	1.27

## CC(C)(C)[C@]1(O)C[C@H](F)C[C@@H](O)[C@H]2CNC[C@@H]21

conformer	shape	relative energy (kcal/mol)
1	C1-C2-C5-O6 174°; C2-C5-O6-H27 -60°; C10-C11-O12-H34 68°; hydrogen bond O12-H···O6 1.87 Å	0.00
2	C1-C2-C5-O6 48°; C2-C5-O6-H27 135°; C10-C11-O12-H34 -66°; hydrogen bond O6-H···O12 1.93 Å	3.34
3	C1-C2-C5-O6 -169°; C2-C5-O6-H27 71°; C10-C11-O12-H34 -173°	4.45
4	C1-C2-C5-O6 -42°; C2-C5-O6-H27 -55°; C10-C11-O12-H34 -62°	4.45